Bond dissociation enthalpy by substituent, computed (gas phase, 298.15 K, machine-learned potential, ±0.02 eV):

substituent	molecule	product	bond dissociation enthalpy (eV)
4-methylphenyl	Cc1ccc(C(C=O)c2ccccc2)cc1	Cc1ccc(C(C=O)c2c[c]ccc2)cc1 + [H]	4.878
tert-butyl	CC(C)(C)C(C=O)c1ccccc1	CC(C)(C)C(C=O)c1c[c]ccc1 + [H]	4.884
isopropenyl	C=C(C)C(C=O)c1ccccc1	C=C(C)C(C=O)c1c[c]ccc1 + [H]	4.885
aminomethyl	NCC(C=O)c1ccccc1	NCC(C=O)c1c[c]ccc1 + [H]	4.886
H	O=CCc1ccccc1	O=CCc1c[c]ccc1 + [H]	4.889
trifluoromethyl	O=CC(c1ccccc1)C(F)(F)F	O=CC(c1c[c]ccc1)C(F)(F)F + [H]	4.907

substituent	molecule	product	bond dissociation enthalpy (eV)
dimethylamino	CN(C)CC(=O)c1cccc(Cl)c1	CN(C)CC(=O)c1[c]c(Cl)ccc1 + [H]	4.865
benzyl	O=C(CCc1ccccc1)c1cccc(Cl)c1	O=C(CCc1ccccc1)c1[c]c(Cl)ccc1 + [H]	4.892
phenyl	O=C(Cc1ccccc1)c1cccc(Cl)c1	O=C(Cc1ccccc1)c1[c]c(Cl)ccc1 + [H]	4.896
tert-butyl	CC(C)(C)CC(=O)c1cccc(Cl)c1	CC(C)(C)CC(=O)c1[c]c(Cl)ccc1 + [H]	4.900
mercapto	O=C(CS)c1cccc(Cl)c1	O=C(CS)c1[c]c(Cl)ccc1 + [H]	4.909
methylthio	CSCC(=O)c1cccc(Cl)c1	CSCC(=O)c1[c]c(Cl)ccc1 + [H]	4.909
amino	NCC(=O)c1cccc(Cl)c1	NCC(=O)c1[c]c(Cl)ccc1 + [H]	4.913
acetoxy	CC(=O)OCC(=O)c1cccc(Cl)c1	CC(=O)OCC(=O)c1[c]c(Cl)ccc1 + [H]	4.913
cyclopropyl	O=C(CC1CC1)c1cccc(Cl)c1	O=C(CC1CC1)c1[c]c(Cl)ccc1 + [H]	4.915
isopropyl	CC(C)CC(=O)c1cccc(Cl)c1	CC(C)CC(=O)c1[c]c(Cl)ccc1 + [H]	4.915
vinyl	C=CCC(=O)c1cccc(Cl)c1	C=CCC(=O)c1[c]c(Cl)ccc1 + [H]	4.916
trifluoromethyl	O=C(CC(F)(F)F)c1cccc(Cl)c1	O=C(CC(F)(F)F)c1[c]c(Cl)ccc1 + [H]	4.917
methyl	CCC(=O)c1cccc(Cl)c1	CCC(=O)c1[c]c(Cl)ccc1 + [H]	4.918
ethyl	CCCC(=O)c1cccc(Cl)c1	CCCC(=O)c1[c]c(Cl)ccc1 + [H]	4.919
fluoro	O=C(CF)c1cccc(Cl)c1	O=C(CF)c1[c]c(Cl)ccc1 + [H]	4.921
nitro	O=C(C[N+](=O)[O-])c1cccc(Cl)c1	O=C(C[N+](=O)[O-])c1[c]c(Cl)ccc1 + [H]	4.921
aminomethyl	NCCC(=O)c1cccc(Cl)c1	NCCC(=O)c1[c]c(Cl)ccc1 + [H]	4.923
H	CC(=O)c1cccc(Cl)c1	CC(=O)c1[c]c(Cl)ccc1 + [H]	4.924
methoxy	COCC(=O)c1cccc(Cl)c1	COCC(=O)c1[c]c(Cl)ccc1 + [H]	4.924
hydroxymethyl	O=C(CCO)c1cccc(Cl)c1	O=C(CCO)c1[c]c(Cl)ccc1 + [H]	4.927
bromo	O=C(CBr)c1cccc(Cl)c1	O=C(CBr)c1[c]c(Cl)ccc1 + [H]	4.928
cyano	N#CCC(=O)c1cccc(Cl)c1	N#CCC(=O)c1[c]c(Cl)ccc1 + [H]	4.934
ethynyl	C#CCC(=O)c1cccc(Cl)c1	C#CCC(=O)c1[c]c(Cl)ccc1 + [H]	4.934
carboxy	O=C(O)CC(=O)c1cccc(Cl)c1	O=C(O)CC(=O)c1[c]c(Cl)ccc1 + [H]	4.935
hydroxy	O=C(CO)c1cccc(Cl)c1	O=C(CO)c1[c]c(Cl)ccc1 + [H]	4.936
chloro	O=C(CCl)c1cccc(Cl)c1	O=C(CCl)c1[c]c(Cl)ccc1 + [H]	4.936
methoxycarbonyl	COC(=O)CC(=O)c1cccc(Cl)c1	COC(=O)CC(=O)c1[c]c(Cl)ccc1 + [H]	4.942
formyl	O=CCC(=O)c1cccc(Cl)c1	O=CCC(=O)c1[c]c(Cl)ccc1 + [H]	4.944
carbamoyl	NC(=O)CC(=O)c1cccc(Cl)c1	NC(=O)CC(=O)c1[c]c(Cl)ccc1 + [H]	4.946
methylsulfonyl	CS(=O)(=O)CC(=O)c1cccc(Cl)c1	CS(=O)(=O)CC(=O)c1[c]c(Cl)ccc1 + [H]	4.948
acetamido	CC(=O)NCC(=O)c1cccc(Cl)c1	CC(=O)NCC(=O)c1[c]c(Cl)ccc1 + [H]	4.950
acetyl	CC(=O)CC(=O)c1cccc(Cl)c1	CC(=O)CC(=O)c1[c]c(Cl)ccc1 + [H]	4.974

substituent	molecule	product	bond dissociation enthalpy (eV)
acetamido	CC(=O)Nc1cscc1C(F)(F)F	CC(=O)Nc1[c]scc1C(F)(F)F + [H]	5.053
tert-butyl	CC(C)(C)c1cscc1C(F)(F)F	CC(C)(C)c1[c]scc1C(F)(F)F + [H]	5.057
acetyl	CC(=O)c1cscc1C(F)(F)F	CC(=O)c1[c]scc1C(F)(F)F + [H]	5.101
isopropyl	CC(C)c1cscc1C(F)(F)F	CC(C)c1[c]scc1C(F)(F)F + [H]	5.108
vinyl	C=Cc1cscc1C(F)(F)F	C=Cc1[c]scc1C(F)(F)F + [H]	5.116
dimethylamino	CN(C)c1cscc1C(F)(F)F	CN(C)c1[c]scc1C(F)(F)F + [H]	5.116
ethyl	CCc1cscc1C(F)(F)F	CCc1[c]scc1C(F)(F)F + [H]	5.124
cyclopropyl	FC(F)(F)c1cscc1C1CC1	FC(F)(F)c1cs[c]c1C1CC1 + [H]	5.124
aminomethyl	NCc1cscc1C(F)(F)F	NCc1[c]scc1C(F)(F)F + [H]	5.125
acetoxy	CC(=O)Oc1cscc1C(F)(F)F	CC(=O)Oc1[c]scc1C(F)(F)F + [H]	5.125
methyl	Cc1cscc1C(F)(F)F	Cc1[c]scc1C(F)(F)F + [H]	5.129
H	FC(F)(F)c1ccsc1	FC(F)(F)c1c[c]sc1 + [H]	5.135
hydroxymethyl	OCc1cscc1C(F)(F)F	OCc1[c]scc1C(F)(F)F + [H]	5.142
phenyl	FC(F)(F)c1cscc1-c1ccccc1	FC(F)(F)c1cs[c]c1-c1ccccc1 + [H]	5.144
benzyl	FC(F)(F)c1cscc1Cc1ccccc1	FC(F)(F)c1cs[c]c1Cc1ccccc1 + [H]	5.154
methylthio	CSc1cscc1C(F)(F)F	CSc1[c]scc1C(F)(F)F + [H]	5.158
amino	Nc1cscc1C(F)(F)F	Nc1[c]scc1C(F)(F)F + [H]	5.163
methoxy	COc1cscc1C(F)(F)F	COc1[c]scc1C(F)(F)F + [H]	5.163
mercapto	FC(F)(F)c1cscc1S	FC(F)(F)c1cs[c]c1S + [H]	5.169
hydroxy	Oc1cscc1C(F)(F)F	Oc1[c]scc1C(F)(F)F + [H]	5.174
methoxycarbonyl	COC(=O)c1cscc1C(F)(F)F	COC(=O)c1[c]scc1C(F)(F)F + [H]	5.176
ethynyl	C#Cc1cscc1C(F)(F)F	C#Cc1[c]scc1C(F)(F)F + [H]	5.177
carboxy	O=C(O)c1cscc1C(F)(F)F	O=C(O)c1[c]scc1C(F)(F)F + [H]	5.178
carbamoyl	NC(=O)c1cscc1C(F)(F)F	NC(=O)c1[c]scc1C(F)(F)F + [H]	5.179
bromo	FC(F)(F)c1cscc1Br	FC(F)(F)c1cs[c]c1Br + [H]	5.195
trifluoromethyl	FC(F)(F)c1cscc1C(F)(F)F	FC(F)(F)c1[c]scc1C(F)(F)F + [H]	5.197
cyano	N#Cc1cscc1C(F)(F)F	N#Cc1[c]scc1C(F)(F)F + [H]	5.204
formyl	O=Cc1cscc1C(F)(F)F	O=Cc1[c]scc1C(F)(F)F + [H]	5.205
chloro	FC(F)(F)c1cscc1Cl	FC(F)(F)c1cs[c]c1Cl + [H]	5.207
methylsulfonyl	CS(=O)(=O)c1cscc1C(F)(F)F	CS(=O)(=O)c1[c]scc1C(F)(F)F + [H]	5.226
fluoro	Fc1cscc1C(F)(F)F	Fc1[c]scc1C(F)(F)F + [H]	5.237
nitro	O=[N+]([O-])c1cscc1C(F)(F)F	O=[N+]([O-])c1[c]scc1C(F)(F)F + [H]	5.246